Calculated conformers of Cc1ccc(CC(=O)/N=C\C2CCC2)cc1 (gas phase, atoms numbered as in the SMILES, hydrogens last, machine-learned potential, ±0.4 kJ/mol):

| conformer | shape | energy above the lowest (kJ/mol) |
| --- | --- | --- |
| 1 | C4-C5-C6-C7 104°; C5-C6-C7-O8 107°; C6-C7-N9-C10 107°; N9-C10-C11-C12 -126° | 0.00 |
| 2 | C4-C5-C6-C7 99°; C5-C6-C7-O8 111°; C6-C7-N9-C10 106°; N9-C10-C11-C12 -132° | 4.56 |
| 3 | C4-C5-C6-C7 98°; C5-C6-C7-O8 110°; C6-C7-N9-C10 106°; N9-C10-C11-C12 132° | 4.63 |
| 4 | C4-C5-C6-C7 78°; C5-C6-C7-O8 137°; C6-C7-N9-C10 112°; N9-C10-C11-C12 -111° | 7.14 |